Computed enthalpies of isomers of C11H13F (gas phase, 298.15 K, from a machine-learned potential, ±0.5 kcal/mol)

isomer	enthalpy above the lowest of these (kcal/mol)
FCc1cccc(CC2CC2)c1	33.4
FCc1ccc(C2CCC2)cc1	31.3
FCc1cccc(C2CCC2)c1	31.1
Fc1cccc(CCC2CC2)c1	30.7
FCCc1cccc(C2CC2)c1	30.4
C=C[C@H](CC)c1ccc(F)cc1	24.6
C=C(C)Cc1cccc(CF)c1	23.5
C=C(C)c1cccc(CCF)c1	21.1
C[C@H]1Cc2ccccc2C[C@@H]1F	0.0